**Geometry (calculated, gas phase, Å, at the energy minimum)**

**C[S@](=O)/C=C/[C@H]1C[C@@H]1[SiH3], C6H12OSSi**

Rotational constants (GHz): 3.402, 0.394, 0.393

21
C[S@](=O)/C=C/[C@H]1C[C@@H]1[SiH3]
C -0.157 -0.836 -0.361
H -0.731 0.718 1.078
H 2.460 1.959 2.179
H -2.345 -0.769 -0.165
H -2.252 -1.439 -3.230
O -0.152 2.861 1.887
H 2.636 3.739 2.093
H -0.199 -2.960 0.272
C -0.036 0.479 0.278
H 3.207 2.727 0.739
C 2.462 2.828 1.525
H 0.574 -1.059 -1.128
Si -1.928 -2.344 -2.110
C 0.864 1.406 -0.049
C -1.559 -1.400 -0.563
H 1.591 1.299 -0.845
S 0.829 2.971 0.783
H -0.854 -1.793 1.509
H -0.717 -3.121 -2.453
H -3.056 -3.275 -1.910
C -0.637 -1.992 0.471

**C[S@](=O)/C=C/[C@@H]1C[C@H]1[SiH3], C6H12OSSi**

Rotational constants (GHz): 2.892, 0.420, 0.397

21
C[S@](=O)/C=C/[C@@H]1C[C@H]1[SiH3]
C 1.053 1.699 -0.217
C -1.268 -1.234 -0.102
H 2.596 3.774 0.726
C -0.004 2.122 -1.205
H 2.029 2.080 2.327
H -1.417 -3.577 1.462
S -1.340 -2.856 -0.817
H -1.951 -1.036 0.715
H 0.262 -3.356 0.864
O -0.271 -2.931 -1.839
H 0.164 -0.644 -1.476
H 0.339 3.606 1.546
H 0.111 1.801 -2.229
Si 1.540 2.836 1.157
H 1.822 1.053 -0.624
H -0.692 -4.787 0.369
C -0.333 1.064 -0.189
H -0.467 3.090 -1.078
H -0.986 1.357 0.623
C -0.731 -3.733 0.631
C -0.457 -0.326 -0.642

**C[S@](=O)/C=C\[C@H]1C[C@@H]1[SiH3], C6H12OSSi**

Rotational constants (GHz): 2.355, 0.494, 0.454

21
C[S@](=O)/C=C\[C@H]1C[C@@H]1[SiH3]
H -1.903 0.240 -1.037
C -1.604 0.152 1.017
S -0.530 0.062 2.424
H -0.695 -1.673 4.008
H 0.963 -0.157 0.084
C 0.474 -0.774 -1.981
C -1.167 0.127 -0.246
H -1.018 -2.277 2.355
H 2.412 2.747 -1.314
O -0.964 1.126 3.359
H 1.355 -1.397 -2.028
C 0.222 -0.038 -0.694
H -2.646 0.309 1.269
H 2.829 1.598 -3.382
C -1.204 -1.476 3.068
H 3.253 0.487 -1.289
C 0.656 0.721 -1.943
Si 2.362 1.436 -1.990
H -2.270 -1.340 3.240
H -0.387 -1.163 -2.506
H -0.138 1.290 -2.413

**NC(=O)c1coc(C(F)(F)F)n1, C5H3F3N2O2**

Rotational constants (GHz): 2.349, 0.508, 0.450

15
NC(=O)c1coc(C(F)(F)F)n1
F 2.946 -0.089 1.938
C -1.052 -0.032 1.258
C 0.985 0.357 0.755
N -1.391 -0.715 -2.329
N 0.467 0.044 -0.379
H -0.422 -0.530 -2.515
C -1.876 -0.618 -1.073
F 3.129 0.692 -0.064
O 0.140 0.338 1.803
O -3.031 -0.833 -0.755
H -2.012 -0.992 -3.066
C -0.865 -0.214 -0.069
C 2.407 0.738 1.042
F 2.474 1.971 1.543
H -1.898 -0.118 1.912

**OB(O)[C@H]1CCC[C@H](S)C1, C6H13BO2S**

Rotational constants (GHz): 1.721, 0.758, 0.612

23
OB(O)[C@H]1CCC[C@H](S)C1
H 0.380 2.029 -0.413
O -0.778 -2.313 -1.676
H 0.082 0.049 2.752
C -0.176 0.440 1.768
C 1.070 0.484 0.891
C -1.605 0.112 -0.283
C -0.353 0.138 -1.167
C -1.275 -0.396 1.116
H 1.483 -0.527 0.815
H -0.532 1.465 1.913
H -0.375 -3.132 -1.971
H -2.166 -0.385 1.744
H 1.780 2.597 1.692
H -2.014 1.125 -0.206
H -2.371 -0.514 -0.738
H 1.642 1.047 -1.110
C 0.733 0.997 -0.505
O 1.438 -1.623 -1.868
H 2.039 -0.884 -1.774
H -0.619 0.617 -2.119
S 2.424 1.424 1.658
B 0.139 -1.311 -1.572
H -0.948 -1.439 1.052

**OB(O)[C@H]1CCC[C@@H](S)C1, C6H13BO2S**

Rotational constants (GHz): 1.821, 0.643, 0.503

23
OB(O)[C@H]1CCC[C@@H](S)C1
C -0.506 1.344 0.006
H 1.536 1.890 0.381
H 1.823 0.571 2.456
C 0.090 -1.100 -0.027
C 0.652 1.611 0.962
B -1.396 -0.193 -1.911
H 2.152 -0.612 0.314
H -0.778 -1.374 0.581
H -2.575 1.285 -1.426
C 0.971 0.379 1.802
O -2.540 0.546 -2.034
S 1.629 -2.236 1.992
H 0.117 0.139 2.443
H 0.655 0.348 -1.490
H 0.422 2.454 1.614
C 1.260 -0.822 0.908
H -0.688 2.235 -0.603
H 1.782 -3.143 1.021
O -1.257 -1.277 -2.724
H 0.313 -1.954 -0.667
H -1.413 1.166 0.596
H -2.013 -1.385 -3.305
C -0.238 0.131 -0.888